Distorted molecules: computed positions (Å) and forces (eV/Å, ±0.009); atoms in the order of the SMILES, hydrogens last

# C#C[C@@H]1CC[C@H](CC#N)CC1

Energy above the relaxed shape: 3.95 eV

C1: at (2.61, -1.79, 1.05); force (-2.62, 0.71, -3.13)
C2: at (1.78, -1.59, 0.09); force (6.34, -2.08, 7.31)
C3: at (0.82, -1.54, -0.92); force (-2.21, -2.40, 2.35)
C4: at (0.92, -0.25, -1.46); force (-3.20, 4.97, -4.63)
C5: at (0.43, 0.94, -0.57); force (2.82, -1.91, 2.55)
C6: at (-0.88, 0.73, 0.08); force (-3.62, -2.50, -2.54)
C7: at (-1.33, 1.81, 0.99); force (2.12, -0.35, 3.02)
C8: at (-1.35, 3.08, 0.35); force (-0.07, -2.05, 1.21)
N9: at (-1.29, 4.15, 0.00); force (0.07, 3.57, -1.56)
C10: at (-1.02, -0.76, 0.72); force (-0.42, 9.67, 5.31)
C11: at (-0.69, -1.71, -0.11); force (2.80, -8.79, -11.26)
H12: at (3.37, -1.94, 1.88); force (-1.51, 0.40, -1.67)
H13: at (1.07, -2.37, -1.61); force (-0.87, 0.29, 0.00)
H14: at (1.84, 0.01, -1.93); force (1.06, 0.00, 0.22)
H15: at (0.21, -0.12, -2.41); force (0.91, -0.59, 1.61)
H16: at (1.21, 1.07, 0.30); force (-1.16, -0.36, -1.16)
H17: at (0.54, 1.83, -1.07); force (-0.21, 1.61, -1.23)
H18: at (-1.75, 0.69, -0.75); force (1.85, 0.19, 1.14)
H19: at (-0.55, 1.92, 1.89); force (-1.51, -0.21, -1.75)
H20: at (-2.28, 1.63, 1.47); force (-0.38, -0.24, 0.00)
H21: at (-2.01, -0.79, 1.16); force (0.09, -0.36, 0.32)
H22: at (-0.20, -0.60, 1.46); force (-0.82, -0.84, 0.45)
H23: at (-0.64, -2.75, 0.26); force (-0.20, 0.66, 0.00)
H24: at (-1.30, -1.83, -1.25); force (0.74, 0.60, 3.46)

# COC(=O)C[C@H](O)CO

Energy above the relaxed shape: 7.79 eV

C1: at (3.43, 0.72, -0.42); force (-0.58, 3.44, 13.29)
O2: at (2.28, 0.24, -0.66); force (-5.87, -1.58, -4.24)
C3: at (1.13, 0.50, 0.07); force (-0.20, -6.38, -10.01)
O4: at (1.22, 0.77, 1.14); force (-0.16, 3.79, 9.84)
C5: at (-0.13, -0.26, -0.69); force (-0.16, -1.68, 19.93)
C6: at (-1.39, 0.36, 0.14); force (1.42, -19.85, 2.80)
O7: at (-1.46, -0.06, 1.57); force (-1.07, 0.57, -2.89)
C8: at (-2.74, -0.48, -0.38); force (3.28, 0.69, -1.22)
O9: at (-2.61, -1.88, -0.19); force (1.22, -0.38, 3.27)
H10: at (4.17, 0.63, -0.94); force (7.04, -1.88, -6.83)
H11: at (3.53, 1.75, 0.00); force (-1.04, 0.02, -0.88)
H12: at (3.79, 0.26, 0.70); force (-0.33, 0.44, -2.43)
H13: at (-0.19, -1.34, -0.35); force (0.70, 1.17, -1.01)
H14: at (-0.14, -0.04, -1.52); force (-0.42, 3.65, -15.76)
H15: at (-1.61, 1.16, -0.03); force (-3.53, 16.43, -2.71)
H16: at (-0.62, 0.16, 1.89); force (2.28, 0.62, 1.36)
H17: at (-3.63, -0.12, 0.15); force (0.28, 0.36, -0.76)
H18: at (-2.55, -0.27, -1.53); force (-1.67, -0.57, 1.95)
H19: at (-2.30, -2.06, 0.83); force (-1.19, 1.15, -3.69)

# ClCO[SiH2]CCl

Energy above the relaxed shape: 0.45 eV

Cl1: at (-0.91, 1.03, 2.08); force (0.26, 0.74, 0.30)
C2: at (-1.37, -0.49, 1.29); force (-2.57, -1.12, 4.01)
O3: at (-1.18, -0.47, 0.00); force (-1.97, -0.11, -1.62)
Si4: at (0.19, -0.60, -0.77); force (3.00, 0.39, -1.47)
C5: at (1.11, 1.04, -0.79); force (-1.12, 0.20, -0.55)
Cl6: at (2.49, 0.83, -1.84); force (1.01, -0.32, -0.52)
H7: at (-0.83, -1.27, 1.88); force (-0.10, 0.34, -0.76)
H8: at (-2.49, -0.62, 1.57); force (1.81, 0.21, -0.75)
H9: at (0.00, -1.02, -2.20); force (-0.14, 0.06, 0.68)
H10: at (1.08, -1.48, 0.02); force (-0.07, -0.33, -0.11)
H11: at (0.54, 1.83, -1.27); force (-0.28, -0.02, 0.20)
H12: at (1.44, 1.42, 0.15); force (0.15, -0.02, 0.60)

# CN(/C=C\C1CC1)CO

Energy above the relaxed shape: 1.45 eV

C1: at (1.64, -1.06, 2.10); force (1.49, -1.48, 1.67)
N2: at (0.93, -0.45, 1.05); force (3.79, 3.13, -0.67)
C3: at (-0.29, -0.90, 0.83); force (-2.87, -0.55, 0.24)
C4: at (-1.03, -0.75, -0.25); force (1.97, 1.69, -2.52)
C5: at (-0.51, -0.09, -1.53); force (-2.48, -0.31, 0.22)
C6: at (-1.34, 1.04, -2.21); force (1.36, -3.42, 0.24)
C7: at (-1.30, -0.35, -2.82); force (2.41, 1.26, 0.59)
C8: at (1.17, 1.04, 1.15); force (-6.86, -1.61, -5.64)
O9: at (0.52, 1.62, 2.16); force (-2.04, 1.25, 3.42)
H10: at (1.17, -0.88, 3.06); force (-0.03, 0.07, 0.33)
H11: at (2.69, -0.67, 2.18); force (-0.88, -0.30, -0.22)
H12: at (1.72, -2.16, 2.00); force (-0.04, 0.59, -0.21)
H13: at (-0.81, -1.33, 1.66); force (-0.15, -0.73, 0.71)
H14: at (-2.00, -1.13, -0.32); force (-1.45, -0.50, 0.21)
H15: at (0.54, 0.03, -1.62); force (0.87, -0.08, 0.00)
H16: at (-0.73, 1.74, -2.69); force (0.41, 1.46, -0.63)
H17: at (-2.21, 1.25, -1.70); force (-1.59, 1.05, 0.75)
H18: at (-2.13, -0.98, -2.71); force (-1.10, -0.73, -0.08)
H19: at (-0.65, -0.49, -3.68); force (-0.54, -0.06, -0.02)
H20: at (0.60, 1.51, 0.18); force (1.98, -1.34, 1.48)
H21: at (2.14, 1.25, 1.12); force (3.90, 0.73, 0.32)
H22: at (-0.47, 1.57, 2.07); force (1.85, -0.10, -0.20)